Enthalpies of isomers, computed (gas phase, 298.15 K)

C17H30F2N2O (±0.3 kcal/mol)

isomer,enthalpy above the lowest of these (kcal/mol)
CCO[C@@H]1C[C@H](C(F)F)CN[C@@H]2CCCN[C@H]3CCC[C@]32C1,0.0
CCO[C@@H]1C[C@@H](C(F)F)CN[C@H]2CCCN[C@@H]3CCC[C@@]23C1,1.9
CCO[C@@H]1C[C@@H](C(F)F)CN[C@H]2CCCN[C@H]3CCC[C@@]32C1,3.1
CCO[C@@H]1C[C@H](C(F)F)CN[C@@H]2CCCN[C@H]3CCC[C@@]32C1,3.2

C8H14N2O (±0.2 kcal/mol)

isomer,enthalpy above the lowest of these (kcal/mol)
C=C[C@@H](N/C=C\CN)[C@H]1CO1,0.0
C=C[C@@H](N/C=C\CN)[C@@H]1CO1,0.6
C=C[C@@H](N/C=C/CN)[C@H]1CO1,0.8
C=C[C@@H](N/C=C/CN)[C@@H]1CO1,1.4

C5H3BrN2O2 (±0.5 kcal/mol)

isomer,enthalpy above the lowest of these (kcal/mol)
O=C(O)c1nccc(Br)n1,0.0
O=[N+]([O-])c1cncc(Br)c1,73.7
O=[N+]([O-])c1cccnc1Br,77.4
O=[N+]([O-])c1cnccc1Br,78.2
O=[N+]([O-])c1ccncc1Br,78.7

C10H16O2 (±0.2 kcal/mol)

isomer,enthalpy above the lowest of these (kcal/mol)
C=CC[C@@H](/C=C/CCO)OC=C,0.0
C=CC[C@@H](/C=C\CCO)OC=C,2.6

C6H12O2S (±0.4 kcal/mol)

isomer,enthalpy above the lowest of these (kcal/mol)
CC(=O)O[C@@H](C)CCS,0.0
CCCC(=O)OCSC,7.8
CC(C)CSC(=O)CO,9.6
CSC[C@@H](O)CC(C)=O,12.9
CC(=O)CCC[S@@](C)=O,26.2
COC[C@@H](CC=O)SC,34.7
COC[C@@H](C=O)CSC,34.9
C=C(C)COCOCS,43.8

C12H9N (±0.6 kcal/mol)

isomer,enthalpy above the lowest of these (kcal/mol)
c1ccc2cc3[nH]ccc3cc2c1,0.0
Cc1ccc2cccc(C#N)c2c1,1.5
c1ccc2c(c1)ccc1c[nH]cc12,1.9
Cc1cccc2ccc(C#N)cc12,2.5
C#Cc1cccc2ccc(N)cc12,35.0
C#Cc1ccc2cccc(N)c2c1,36.3
C#Cc1ccc2ccc(C)nc2c1,37.8
C#Cc1ccc2ccc(C)cc2n1,40.6
C#Cc1ccc(-c2ccccc2)[nH]1,46.2
C#Cc1cccc2cc(C=C)[nH]c12,49.9
C#Cc1c[nH]c2cc(C=C)ccc12,53.0
C#Cc1ccc2c(C=C)c[nH]c2c1,53.8

C16H17NO (±0.3 kcal/mol)

isomer,enthalpy above the lowest of these (kcal/mol)
C=C[C@@H](OC/C=C/c1ccc(C#N)cc1)C(=C)C,0.0
C=C[C@@H](OC/C=C\c1ccc(C#N)cc1)C(=C)C,1.7

C10H16F4N2O5S (±0.3 kcal/mol)

isomer,enthalpy above the lowest of these (kcal/mol)
CN[C@@H]1CC[C@H](S(C)(=O)=O)N(C(=O)OC(F)(F)F)[C@]1(F)CO,0.0
CN[C@@H]1CC[C@@H](S(C)(=O)=O)N(C(=O)OC(F)(F)F)[C@@]1(F)CO,0.4
CN[C@@H]1CC[C@@H](S(C)(=O)=O)N(C(=O)OC(F)(F)F)[C@]1(F)CO,1.5
CN[C@@H]1CC[C@H](S(C)(=O)=O)N(C(=O)OC(F)(F)F)[C@@]1(F)CO,3.6